# Calculated conformers (isolated molecules, atoms numbered as in the SMILES, hydrogens last, ±0.4 kJ/mol)

## COCO[C@@H]1C[C@@H](S)N[C@@H](C(F)(F)F)C[C@H]1C(=O)O

{"conformer": "1", "shape": "C1-O2-C3-O4 68°; O2-C3-O4-C5 -163°; C3-O4-C5-C6 -72°; C6-C7-S8-H29 -159°; N9-C10-C11-F12 58°; hydrogen bond O19-H···N9 1.79 Å", "energy_above_the_lowest_kj_per_mol": 0.00}
{"conformer": "2", "shape": "C1-O2-C3-O4 -178°; O2-C3-O4-C5 67°; C3-O4-C5-C6 -100°; C6-C7-S8-H29 170°; N9-C10-C11-F12 62°", "energy_above_the_lowest_kj_per_mol": 0.43}
{"conformer": "3", "shape": "C1-O2-C3-O4 -176°; O2-C3-O4-C5 66°; C3-O4-C5-C6 -110°; C6-C7-S8-H29 54°; N9-C10-C11-F12 64°", "energy_above_the_lowest_kj_per_mol": 1.16}
{"conformer": "4", "shape": "C1-O2-C3-O4 179°; O2-C3-O4-C5 -75°; C3-O4-C5-C6 -142°; C6-C7-S8-H29 179°; N9-C10-C11-F12 -58°", "energy_above_the_lowest_kj_per_mol": 1.99}
{"conformer": "5", "shape": "C1-O2-C3-O4 -69°; O2-C3-O4-C5 168°; C3-O4-C5-C6 -90°; C6-C7-S8-H29 172°; N9-C10-C11-F12 -179°", "energy_above_the_lowest_kj_per_mol": 3.32}

## COCO[C@@H]1CC[C@@]2(Cl)[C@@H](CCN2C#N)[C@@H]1/C=N/O

{"conformer": "1", "shape": "C1-O2-C3-O4 68°; O2-C3-O4-C5 69°; C3-O4-C5-C6 -132°; C10-C16-C17-N18 -13°; C17-N18-O19-H37 -179°; O4 on C5 axial; Cl9 on C8 axial; N13 on C8 equatorial; C11 on C10 equatorial; C17 on C16 equatorial", "energy_above_the_lowest_kj_per_mol": 0.00}
{"conformer": "2", "shape": "C1-O2-C3-O4 -178°; O2-C3-O4-C5 67°; C3-O4-C5-C6 -103°; C10-C16-C17-N18 122°; C17-N18-O19-H37 180°; O4 on C5 axial; Cl9 on C8 axial; N13 on C8 equatorial; C11 on C10 equatorial; C17 on C16 equatorial", "energy_above_the_lowest_kj_per_mol": 8.23}
{"conformer": "3", "shape": "C1-O2-C3-O4 178°; O2-C3-O4-C5 -73°; C3-O4-C5-C6 -97°; C10-C16-C17-N18 111°; C17-N18-O19-H37 -179°; O4 on C5 axial; Cl9 on C8 axial; N13 on C8 equatorial; C11 on C10 equatorial; C17 on C16 equatorial", "energy_above_the_lowest_kj_per_mol": 8.78}
{"conformer": "4", "shape": "C1-O2-C3-O4 69°; O2-C3-O4-C5 -154°; C3-O4-C5-C6 -68°; C10-C16-C17-N18 124°; C17-N18-O19-H37 -180°; O4 on C5 axial; Cl9 on C8 axial; N13 on C8 equatorial; C11 on C10 equatorial; C17 on C16 equatorial", "energy_above_the_lowest_kj_per_mol": 9.16}
{"conformer": "5", "shape": "C1-O2-C3-O4 -69°; O2-C3-O4-C5 170°; C3-O4-C5-C6 -89°; C10-C16-C17-N18 121°; C17-N18-O19-H37 -179°; O4 on C5 axial; Cl9 on C8 axial; N13 on C8 equatorial; C11 on C10 equatorial; C17 on C16 equatorial", "energy_above_the_lowest_kj_per_mol": 10.46}

## COCO[C@@H]1CC[C@@]2(Cl)[C@@H](CCN2C#N)[C@H]1/C=N\O

{"conformer": "1", "shape": "C1-O2-C3-O4 -178°; O2-C3-O4-C5 -92°; C3-O4-C5-C6 -173°; C10-C16-C17-N18 -88°; C17-N18-O19-H37 -178°; O4 on C5 axial; Cl9 on C8 axial; N13 on C8 equatorial; C11 on C10 equatorial; C17 on C16 axial", "energy_above_the_lowest_kj_per_mol": 0.00}
{"conformer": "2", "shape": "C1-O2-C3-O4 -69°; O2-C3-O4-C5 176°; C3-O4-C5-C6 -85°; C10-C16-C17-N18 -87°; C17-N18-O19-H37 -177°; O4 on C5 axial; Cl9 on C8 axial; N13 on C8 equatorial; C11 on C10 equatorial; C17 on C16 axial", "energy_above_the_lowest_kj_per_mol": 3.70}
{"conformer": "3", "shape": "C1-O2-C3-O4 68°; O2-C3-O4-C5 157°; C3-O4-C5-C6 -163°; C10-C16-C17-N18 -88°; C17-N18-O19-H37 -177°; O4 on C5 axial; Cl9 on C8 axial; N13 on C8 equatorial; C11 on C10 equatorial; C17 on C16 axial", "energy_above_the_lowest_kj_per_mol": 4.48}
{"conformer": "4", "shape": "C1-O2-C3-O4 -70°; O2-C3-O4-C5 -70°; C3-O4-C5-C6 -124°; C10-C16-C17-N18 -83°; C17-N18-O19-H37 -178°", "energy_above_the_lowest_kj_per_mol": 5.54}

## COCO[C@@H]1CCC[C@@H](C(C)=O)[C@]1(C)C(C)=O

{"conformer": "1", "shape": "C1-O2-C3-O4 71°; O2-C3-O4-C5 85°; C3-O4-C5-C6 -82°; C8-C9-C10-C11 -46°; C9-C13-C15-C16 -20°; O4 on C5 axial; C10 on C9 equatorial; C14 on C13 axial; C15 on C13 equatorial", "energy_above_the_lowest_kj_per_mol": 0.00}
{"conformer": "2", "shape": "C1-O2-C3-O4 68°; O2-C3-O4-C5 72°; C3-O4-C5-C6 -101°; C8-C9-C10-C11 -168°; C9-C13-C15-C16 -42°; O4 on C5 axial; C10 on C9 equatorial; C14 on C13 axial; C15 on C13 equatorial", "energy_above_the_lowest_kj_per_mol": 8.99}
{"conformer": "3", "shape": "C1-O2-C3-O4 175°; O2-C3-O4-C5 -75°; C3-O4-C5-C6 -99°; C8-C9-C10-C11 -46°; C9-C13-C15-C16 -27°; O4 on C5 axial; C10 on C9 equatorial; C14 on C13 axial; C15 on C13 equatorial", "energy_above_the_lowest_kj_per_mol": 11.19}
{"conformer": "4", "shape": "C1-O2-C3-O4 -72°; O2-C3-O4-C5 -75°; C3-O4-C5-C6 -83°; C8-C9-C10-C11 -163°; C9-C13-C15-C16 146°", "energy_above_the_lowest_kj_per_mol": 12.59}
{"conformer": "5", "shape": "C1-O2-C3-O4 66°; O2-C3-O4-C5 73°; C3-O4-C5-C6 -88°; C8-C9-C10-C11 -28°; C9-C13-C15-C16 139°", "energy_above_the_lowest_kj_per_mol": 15.68}

## COCO[C@@H]1CCC[C@H](C(C)=O)[C@]1(C)C(C)=O

{"conformer": "1", "shape": "C1-O2-C3-O4 -74°; O2-C3-O4-C5 -76°; C3-O4-C5-C6 -84°; C8-C9-C10-C11 56°; C9-C13-C15-C16 138°; O4 on C5 equatorial; C10 on C9 equatorial; C14 on C13 equatorial; C15 on C13 axial", "energy_above_the_lowest_kj_per_mol": 0.00}
{"conformer": "2", "shape": "C1-O2-C3-O4 178°; O2-C3-O4-C5 -74°; C3-O4-C5-C6 -88°; C8-C9-C10-C11 56°; C9-C13-C15-C16 137°; O4 on C5 equatorial; C10 on C9 equatorial; C14 on C13 equatorial; C15 on C13 axial", "energy_above_the_lowest_kj_per_mol": 9.14}
{"conformer": "3", "shape": "C1-O2-C3-O4 67°; O2-C3-O4-C5 -157°; C3-O4-C5-C6 -67°; C8-C9-C10-C11 55°; C9-C13-C15-C16 138°; O4 on C5 equatorial; C10 on C9 equatorial; C14 on C13 equatorial; C15 on C13 axial", "energy_above_the_lowest_kj_per_mol": 9.70}
{"conformer": "4", "shape": "C1-O2-C3-O4 -74°; O2-C3-O4-C5 -75°; C3-O4-C5-C6 -83°; C8-C9-C10-C11 -30°; C9-C13-C15-C16 144°; O4 on C5 equatorial; C10 on C9 equatorial; C14 on C13 equatorial; C15 on C13 axial", "energy_above_the_lowest_kj_per_mol": 10.55}
{"conformer": "5", "shape": "C1-O2-C3-O4 -66°; O2-C3-O4-C5 -84°; C3-O4-C5-C6 29°; C8-C9-C10-C11 56°; C9-C13-C15-C16 136°; O4 on C5 equatorial; C10 on C9 equatorial; C14 on C13 equatorial; C15 on C13 axial", "energy_above_the_lowest_kj_per_mol": 13.20}

## COCO[C@@H]1CCCC[C@H](C)C1

{"conformer": "1", "shape": "C1-O2-C3-O4 -66°; O2-C3-O4-C5 -71°; C3-O4-C5-C6 -88°", "energy_above_the_lowest_kj_per_mol": 0.00}
{"conformer": "2", "shape": "C1-O2-C3-O4 -67°; O2-C3-O4-C5 -81°; C3-O4-C5-C6 -161°", "energy_above_the_lowest_kj_per_mol": 3.98}